# Calculated reaction enthalpies from bond strengths (gas phase, 298.15 K, bond dissociation enthalpies in kJ/mol, ±2 kJ/mol)

CCC(=O)c1cccc(C(N)=O)c1 + F -> NC(=O)c1cccc(F)c1 + CCC=O: ΔH 79.7 kJ/mol
  broken: C-C in CCC(=O)c1cccc(C(N)=O)c1 411.7, F-H in F 570.3
  formed: C-F in NC(=O)c1cccc(F)c1 528.6, C-H in CCC=O 373.7